**Computed torsional profiles (gas phase, the rest relaxed at each angle, atoms numbered as in the SMILES, hydrogens last, from a machine-learned potential, ±0.4 kJ/mol)**

N#Cc1ccc(Cc2ccccc2)o1

C5-C6-C7-C8 angle (degrees)	energy (kJ/mol)
0	0.0
60	6.2
120	3.3
180	12.7
240	3.3
300	6.2

C=C[C@@H](Cl)[S@@](C)=O

C2-C3-S5-C6 angle (degrees)	energy (kJ/mol)
0	18.0
60	7.4
120	22.3
180	4.6
240	23.5
300	0.6